**Calculated heats of reaction (gas phase, 298.15 K, from a machine-learned potential, ±3 kJ/mol)**

reaction,type,heat of reaction (kJ/mol)
C#CCCC([SiH3])=S + C (methane) = C#C (acetylene) + CCCC([SiH3])=S,exchange of groups with methane,26.8
FC1CCC(c2ccccc2)C1 + ClCl (chlorine) = FC1CCC(c2cccc(Cl)c2)C1 + Cl (hydrogen chloride),chlorination of the aromatic ring,-124.6
CCC=CCCc1ccccc1 + ClCl (chlorine) = CCC=CCCc1cccc(Cl)c1 + Cl (hydrogen chloride),chlorination of the aromatic ring,-126.7
C=Cc1ccc(C(C)(C)C)nn1 + Cl (hydrogen chloride) = CC(C)(C)c1ccc(CCCl)nn1,addition of hydrogen chloride to the C=C bond,-57.9
O=C(c1ccccc1)C1CC1 + [H][H] (hydrogen) = OC(c1ccccc1)C1CC1,hydrogenation of the C=O bond,-43.0
NCCCCCCC(N)=O + C (methane) = CC(N)=O (acetamide) + CCCCCCN,exchange of groups with methane,12.2